Reaction enthalpies from bond strengths, calculated (gas phase, 298.15 K, bond dissociation enthalpies in kJ/mol, from a machine-learned potential, ±2 kJ/mol)

O=COCC[N+](=O)[O-] + C -> CC(=O)OCC[N+](=O)[O-] + [H][H]
Broken: C-H in O=COCC[N+](=O)[O-] 420, C-H in C 438
Formed: C-C in CC(=O)OCC[N+](=O)[O-] 403, H-H in [H][H] 435
ΔH = 858 - 838 = 20 kJ/mol